## Effects of one substituent, computed (isolated molecules, 298.15 K, from a machine-learned potential, ±0.6 kcal/mol)

### Bond dissociation enthalpy

| substituent | molecule | product | bond dissociation enthalpy (kcal/mol) |
| --- | --- | --- | --- |
| methoxy | C=Cc1ccc2nc(OC)[nH]c2c1 | C=Cc1ccc2c(c1)[N]C(OC)=N2 + [H] | 91.2 |
| phenyl | C=Cc1ccc2nc(-c3ccccc3)[nH]c2c1 | C=Cc1ccc2c(c1)[N]C(c1ccccc1)=N2 + [H] | 92.9 |
| vinyl | C=Cc1ccc2nc(C=C)[nH]c2c1 | C=CC1=Nc2ccc(C=C)cc2[N]1 + [H] | 93.3 |
| isopropyl | C=Cc1ccc2nc(C(C)C)[nH]c2c1 | C=Cc1ccc2c(c1)[N]C(C(C)C)=N2 + [H] | 95.1 |
| ethyl | C=Cc1ccc2nc(CC)[nH]c2c1 | C=Cc1ccc2c(c1)[N]C(CC)=N2 + [H] | 95.2 |
| nitro | C=Cc1ccc2nc([N+](=O)[O-])[nH]c2c1 | C=Cc1ccc2c(c1)[N]C([N+](=O)[O-])=N2 + [H] | 99.4 |
| methylsulfonyl | C=Cc1ccc2nc(S(C)(=O)=O)[nH]c2c1 | C=Cc1ccc2c(c1)[N]C(S(C)(=O)=O)=N2 + [H] | 100.8 |
| formyl | C=Cc1ccc2nc(C=O)[nH]c2c1 | C=Cc1ccc2c(c1)[N]C(C=O)=N2 + [H] | 101.6 |

| substituent | molecule | product | bond dissociation enthalpy (kcal/mol) |
| --- | --- | --- | --- |
| benzyl | O=[N+]([O-])CNc1cccc(Cc2ccccc2)c1 | O=[N+]([O-])C[N]c1cccc(Cc2ccccc2)c1 + [H] | 92.6 |
| methyl | Cc1cccc(NC[N+](=O)[O-])c1 | Cc1cccc([N]C[N+](=O)[O-])c1 + [H] | 93.1 |
| ethynyl | C#Cc1cccc(NC[N+](=O)[O-])c1 | C#Cc1cccc([N]C[N+](=O)[O-])c1 + [H] | 93.3 |
| phenyl | O=[N+]([O-])CNc1cccc(-c2ccccc2)c1 | O=[N+]([O-])C[N]c1cccc(-c2ccccc2)c1 + [H] | 93.5 |
| chloro | O=[N+]([O-])CNc1cccc(Cl)c1 | O=[N+]([O-])C[N]c1cccc(Cl)c1 + [H] | 93.6 |
| carboxy | O=C(O)c1cccc(NC[N+](=O)[O-])c1 | O=C(O)c1cccc([N]C[N+](=O)[O-])c1 + [H] | 93.7 |
| formyl | O=Cc1cccc(NC[N+](=O)[O-])c1 | O=Cc1cccc([N]C[N+](=O)[O-])c1 + [H] | 93.9 |
| methylsulfonyl | CS(=O)(=O)c1cccc(NC[N+](=O)[O-])c1 | CS(=O)(=O)c1cccc([N]C[N+](=O)[O-])c1 + [H] | 94.6 |

### Deprotonation enthalpy

| substituent | molecule | product | deprotonation enthalpy (kcal/mol) |
| --- | --- | --- | --- |
| nitro | NCS(=O)(=O)NC[N+](=O)[O-] | NCS(=O)(=O)N[CH-][N+](=O)[O-] | 332.8 |
| formyl | NCS(=O)(=O)NCC=O | NCS(=O)(=O)N[CH-]C=O | 334.2 |
| acetyl | CC(=O)CNS(=O)(=O)CN | CC(=O)[CH-]NS(=O)(=O)CN | 338.8 |
| methoxycarbonyl | COC(=O)CNS(=O)(=O)CN | COC(=O)[CH-]NS(=O)(=O)CN | 344.7 |
| carboxy | NCS(=O)(=O)NCC(=O)O | NCS(=O)(=O)N[CH-]C(=O)O | 346.4 |
| cyano | N#CCNS(=O)(=O)CN | N#C[CH-]NS(=O)(=O)CN | 348.2 |
| carbamoyl | NCS(=O)(=O)NCC(N)=O | NCS(=O)(=O)N[CH-]C(N)=O | 350.1 |
| methylsulfonyl | CS(=O)(=O)CNS(=O)(=O)CN | CS(=O)(=O)[CH-]NS(=O)(=O)CN | 350.3 |